Enthalpies of homolysis (computed, gas phase, 298.15 K, machine-learned potential, ±1.9 kJ/mol):

**C#CC(N)CC(C)=O**

bond: radicals formed; enthalpy of homolysis (kJ/mol)
C-C: C#C[CH]N + [CH2]C(C)=O; 282
C-N: C#C[CH]CC(C)=O + [NH2]; 317
C-H: C#C[C](N)CC(C)=O + [H]; 337
C-C: C#CC([CH2])N + C[C]=O; 358
C-C: C#CC(N)C[C]=O + [CH3]; 358
C-H: C#CC(N)[CH]C(C)=O + [H]; 400
C-H: C#CC(N)CC([CH2])=O + [H]; 404
N-H: C#CC([NH])CC(C)=O + [H]; 428
C-C: [C]#C + CC(=O)C[CH]N; 486
C-H: [C]#CC(N)CC(C)=O + [H]; 556

**FC(F)C1NC1C(F)F**

N-H: FC(F)C1[N]C1C(F)F + [H]; 413
C-C: F[CH]F + FC(F)C1[CH]N1; 416
C-H: F[C](F)C1NC1C(F)F + [H]; 422
C-H: FC(F)[C]1NC1C(F)F + [H]; 440
C-F: [F] + F[CH]C1NC1C(F)F; 493

**NS(=O)(=O)CCCl**

C-S: N[S](=O)=O + [CH2]CCl; 307
N-S: [NH2] + O=[S](=O)CCCl; 327
C-Cl: [CH2]CS(N)(=O)=O + [Cl]; 346
C-C: [CH2]S(N)(=O)=O + [CH2]Cl; 376
C-H: NS(=O)(=O)C[CH]Cl + [H]; 405
C-H: NS(=O)(=O)[CH]CCl + [H]; 421
N-H: [NH]S(=O)(=O)CCCl + [H]; 445

**CCOC(=O)NCOC**

C-O: [CH2]NC(=O)OCC + C[O]; 350
C-O: CCOC(=O)NC[O] + [CH3]; 354
C-O: [CH2]C + COCNC([O])=O; 376
C-C: [CH3] + [CH2]OC(=O)NCOC; 378
C-H: CCOC(=O)N[CH]OC + [H]; 401
C-H: [CH2]OCNC(=O)OCC + [H]; 405
C-N: CCOC([NH])=O + [CH2]OC; 405
C-H: C[CH]OC(=O)NCOC + [H]; 409
C-O: CC[O] + COCN[C]=O; 418
C-N: CCO[C]=O + COC[NH]; 429
C-H: [CH2]COC(=O)NCOC + [H]; 430
N-H: CCOC(=O)[N]COC + [H]; 458

**CCOc1cnn[nH]1**

C-O: [CH2]C + [O]c1cnn[nH]1; 249
C-C: [CH3] + [CH2]Oc1cnn[nH]1; 381
N-H: CCOC1=CN=N[N]1 + [H]; 389
C-H: C[CH]Oc1cnn[nH]1 + [H]; 410
C-H: [CH2]COc1cnn[nH]1 + [H]; 431
C-O: CC[O] + [c]1cnn[nH]1; 452
C-H: CCOc1[c]nn[nH]1 + [H]; 502

**C#CC(=O)C(=O)CN**

C-C: C#C[C]=O + NC[C]=O; 295
C-H: C#CC(=O)C(=O)[CH]N + [H]; 298
C-C: C#CC(=O)[C]=O + [CH2]N; 321
C-N: C#CC(=O)C([CH2])=O + [NH2]; 330
N-H: C#CC(=O)C(=O)C[NH] + [H]; 422
C-C: [C]#C + NCC(=O)[C]=O; 471
C-H: [C]#CC(=O)C(=O)CN + [H]; 556

**CN=COC**

C-O: CN=C[O] + [CH3]; 313
C-N: [CH3] + COC=[N]; 341
C-H: [CH2]N=COC + [H]; 380
C-O: [CH]=NC + C[O]; 407
C-H: [CH2]OC=NC + [H]; 414
C-H: CN=[C]OC + [H]; 428

**COCC(C)C(F)(F)F**

C-O: [CH3] + CC(C[O])C(F)(F)F; 351
C-O: C[O] + [CH2]C(C)C(F)(F)F; 360
C-C: [CH2]OC + C[CH]C(F)(F)F; 363
C-C: COC[CH]C(F)(F)F + [CH3]; 388
C-H: CO[CH]C(C)C(F)(F)F + [H]; 399
C-H: [CH2]OCC(C)C(F)(F)F + [H]; 405
C-H: COC[C](C)C(F)(F)F + [H]; 419
C-C: C[CH]COC + F[C](F)F; 420
C-H: [CH2]C(COC)C(F)(F)F + [H]; 430
C-F: COCC(C)[C](F)F + [F]; 534